**Molecules in contact (calculated, gas phase, best geometry found, against the relaxed molecules far apart, from a machine-learned potential, ±0.1 kcal/mol)**

| pair | binding energy (kcal/mol) | closest contact |
| --- | --- | --- |
| C[C@@H](N)[S@@](C)=O with CCl | 5.4 | O···H 2.29 Å |
| Cc1ccccc1 with CS(C)(=O)=O | 6.1 | H···O 2.50 Å |
| O[C@@H]1CSCS1 with COC=O | 4.4 | H···O 2.36 Å |
| C1CCOC1 with CS(C)=O | 6.2 | H···O 2.35 Å |